Reaction energies, calculated (gas phase, 298.15 K, ±0.03 eV):

reaction	ΔH (eV)	ΔG (eV)
CC(=O)COC(=O)C(N)S(C)(=O)=O + water (O) ⇌ CC(=O)CO + CS(=O)(=O)C(N)C(=O)O	0.057	-0.026
CC(=O)COC(=O)C(N)S(C)(=O)=O + methylamine (CN) ⇌ CN=C(C)COC(=O)C(N)S(C)(=O)=O + water (O)	-0.020	0.006
CC(=O)COC(=O)C(N)S(C)(=O)=O + methanol (CO) ⇌ COC(C)(O)COC(=O)C(N)S(C)(=O)=O	-0.400	0.197
CC(=O)COC(=O)C(N)S(C)(=O)=O + methane (C) ⇌ CC(=O)COC(C)=O + CS(=O)(=O)CN	0.047	-0.119
CC(=O)COC(=O)C(N)S(C)(=O)=O + hydrogen ([H][H]) ⇌ CC(O)COC(=O)C(N)S(C)(=O)=O	-0.780	-0.367
CC(=O)COC(=O)C(N)S(C)(=O)=O + hydrogen cyanide (C#N) ⇌ CC(O)(C#N)COC(=O)C(N)S(C)(=O)=O	-0.668	-0.123
CC(=O)COC(=O)C(N)S(C)(=O)=O + hydroxylamine (NO) ⇌ CC(COC(=O)C(N)S(C)(=O)=O)=NO + water (O)	-0.480	-0.395
CC(=O)COC(=O)C(N)S(C)(=O)=O + water (O) ⇌ CC(O)(O)COC(=O)C(N)S(C)(=O)=O	-0.441	0.114
OOCC1CO1 + hydrogen ([H][H]) ⇌ hydroxymethyloxirane (OCC1CO1) + water (O)	-3.283	-3.402
OOCC1CO1 + water (O) ⇌ OCC(O)COO	-1.016	-0.538
OOCC1CO1 ⇌ formyloxirane (O=CC1CO1) + water (O)	-2.435	-2.945
OOCC1CO1 + chlorine (ClCl) ⇌ OOCC1OC1Cl + hydrogen chloride (Cl)	-1.291	-1.277
OOCC1CO1 + chlorine (ClCl) ⇌ OOCC1(Cl)CO1 + hydrogen chloride (Cl)	-1.268	-1.279
OOCC1CO1 + dimethyl sulfide (CSC) ⇌ hydroxymethyloxirane (OCC1CO1) + dimethyl sulfoxide (CS(C)=O)	-1.961	-1.968
OOCC1CO1 + methane (C) ⇌ methyloxirane (CC1CO1) + methyl hydroperoxide (COO)	0.246	0.109
CCP(=O)(OC)OC + chlorine (ClCl) ⇌ COP(=O)(OC)C(C)Cl + hydrogen chloride (Cl)	-1.159	-1.118
CCP(=O)(OC)OC + methane (C) ⇌ ethane (CC) + COP(C)(=O)OC	0.061	0.026
CCP(=O)(OC)OC + water (O) ⇌ CCP(=O)(O)OC + methanol (CO)	0.095	0.064
CCP(=O)(OC)OC + chlorine (ClCl) ⇌ COP(=O)(CCCl)OC + hydrogen chloride (Cl)	-1.206	-1.193